## Conformers (computed, isolated molecules, atoms numbered as in the SMILES, hydrogens last, from a machine-learned potential, ±0.1 kcal/mol)

### COC[C@@H]1C[C@H]1C(C)(C)C

conformer: shape | relative energy (kcal/mol)
1: C1-O2-C3-C4 178°; O2-C3-C4-C5 153°; C5-C6-C7-C8 -85° | 0.00
2: C1-O2-C3-C4 -178°; O2-C3-C4-C5 -83°; C5-C6-C7-C8 37° | 0.35
3: C1-O2-C3-C4 67°; O2-C3-C4-C5 -93°; C5-C6-C7-C8 35° | 0.70
4: C1-O2-C3-C4 69°; O2-C3-C4-C5 143°; C5-C6-C7-C8 -86° | 0.71
5: C1-O2-C3-C4 -76°; O2-C3-C4-C5 162°; C5-C6-C7-C8 160° | 0.73

### COc1cnc(F)cn1

1: C1-O2-C3-C4 179° | 0.00
2: C1-O2-C3-C4 0° | 3.62

14
COc1cnc(F)cn1 conformer 1, 0.00 kcal/mol
C 0.0872 -2.4556 0.3956
O -0.2804 -1.5651 -0.6567
C -0.1514 -0.2565 -0.3919
C -0.4876 0.6395 -1.4188
N -0.3902 1.9480 -1.2399
C 0.0339 2.3409 -0.0574
F 0.1362 3.6557 0.1345
C 0.3700 1.4779 0.9646
N 0.2742 0.1538 0.7877
H -0.5239 -2.2818 1.2780
H 1.1343 -2.3250 0.6594
H -0.0857 -3.4499 0.0004
H -0.8315 0.2752 -2.3760
H 0.7150 1.8429 1.9205

14
COc1cnc(F)cn1 conformer 2, 3.62 kcal/mol
C 2.2741 0.6336 -0.7945
O 1.5651 0.5855 0.4331
C 0.2918 0.1553 0.3815
C -0.3630 -0.2384 -0.7873
N -1.6337 -0.6562 -0.7573
C -2.2084 -0.6711 0.4122
F -3.4743 -1.0829 0.4657
C -1.5745 -0.2827 1.5877
N -0.3170 0.1318 1.5642
H 1.7999 1.3215 -1.4956
H 2.3480 -0.3569 -1.2452
H 3.2659 0.9941 -0.5481
H 0.1159 -0.2250 -1.7536
H -2.0898 -0.3087 2.5372

### CC(=O)NS(=O)(=O)C(=O)c1noc([C@@H](N)CO)c1Br

1: C1-C2-N4-S5 -13°; C2-N4-S5-O6 35°; N4-S5-C8-O9 119°; S5-C8-C10-N11 17°; O12-C13-C14-N15 -53°; hydrogen bond O17-H···N15 2.25 Å | 0.00
2: C1-C2-N4-S5 14°; C2-N4-S5-O6 -171°; N4-S5-C8-O9 -120°; S5-C8-C10-N11 -18°; O12-C13-C14-N15 -16°; hydrogen bond O17-H···N15 2.29 Å | 1.61
3: C1-C2-N4-S5 -13°; C2-N4-S5-O6 37°; N4-S5-C8-O9 120°; S5-C8-C10-N11 19°; O12-C13-C14-N15 -62° | 1.65
4: C1-C2-N4-S5 170°; C2-N4-S5-O6 40°; N4-S5-C8-O9 -141°; S5-C8-C10-N11 -81°; O12-C13-C14-N15 -28°; hydrogen bond O17-H···O3 1.92 Å | 1.80
5: C1-C2-N4-S5 -13°; C2-N4-S5-O6 171°; N4-S5-C8-O9 119°; S5-C8-C10-N11 21°; O12-C13-C14-N15 -52° | 2.71

### O=C(N[C@@H]1NCO[C@H]1CC(=O)c1cccs1)c1ncn[nH]1

1: O1-C2-N3-C4 -6°; C2-N3-C4-N5 -179°; O7-C8-C9-C10 62°; C8-C9-C10-O11 16°; C9-C10-C12-C13 2° | 0.00
2: O1-C2-N3-C4 -6°; C2-N3-C4-N5 -179°; O7-C8-C9-C10 60°; C8-C9-C10-O11 22°; C9-C10-C12-C13 -177° | 0.81
3: O1-C2-N3-C4 4°; C2-N3-C4-N5 -91°; O7-C8-C9-C10 -174°; C8-C9-C10-O11 3°; C9-C10-C12-C13 -1° | 3.76
4: O1-C2-N3-C4 -7°; C2-N3-C4-N5 -95°; O7-C8-C9-C10 63°; C8-C9-C10-O11 82°; C9-C10-C12-C13 5° | 3.80
5: O1-C2-N3-C4 -8°; C2-N3-C4-N5 52°; O7-C8-C9-C10 178°; C8-C9-C10-O11 -13°; C9-C10-C12-C13 -1°; hydrogen bond N5-H···O1 2.10 Å | 4.25

### COC1=NCCO1

1: C1-O2-C3-N4 1° | 0.00
2: C1-O2-C3-N4 175° | 4.10

14
COC1=NCCO1 conformer 1, 0.00 kcal/mol
C -0.3374 -1.6556 1.9009
O 0.5216 -1.5000 0.7677
C 0.2693 -0.4211 0.0507
N -0.6102 0.4686 0.2729
C -0.5044 1.3977 -0.8559
C 0.7736 0.9601 -1.5943
O 1.0730 -0.3321 -1.0278
H -0.0259 -2.5791 2.3750
H -1.3743 -1.7133 1.5802
H -0.2205 -0.8130 2.5775
H -0.4429 2.4244 -0.5022
H -1.3911 1.3099 -1.4841
H 0.6498 0.8374 -2.6658
H 1.6193 1.6161 -1.3948

14
COC1=NCCO1 conformer 2, 4.10 kcal/mol
C 0.9605 -0.7286 2.1841
O -0.2900 -0.1678 1.7781
C -0.4436 0.1002 0.4908
N -1.5220 0.5170 -0.0262
C -1.2086 0.7559 -1.4354
C 0.1858 0.1363 -1.6337
O 0.6568 -0.0806 -0.2866
H 0.8568 -0.9063 3.2481
H 1.1519 -1.6641 1.6650
H 1.7747 -0.0337 1.9967
H -1.2128 1.8282 -1.6342
H -1.9550 0.2928 -2.0770
H 0.1479 -0.8312 -2.1314
H 0.8977 0.7819 -2.1382

### C[Si](C)(C)c1nccn1/C=N/O

1: C1-Si2-C5-N6 0°; C8-N9-C10-N11 0°; C10-N11-O12-H25 -180° | 0.00
2: C1-Si2-C5-N6 -2°; C8-N9-C10-N11 -177°; C10-N11-O12-H25 -179° | 1.04